Calculated geometry (gas phase, Å, at the energy minimum)

23
C8H11F3O
C 0.886 -0.973 0.858
C -1.381 -1.138 -0.201
H 1.466 -1.146 1.767
C 0.069 0.924 -0.678
H 1.350 -1.566 0.070
H -0.993 -1.733 -1.030
C -0.559 -1.419 1.051
H -2.417 -1.442 -0.048
H -1.901 0.545 -1.466
C 0.972 0.515 0.490
H -1.840 0.907 0.246
H -0.008 2.012 -0.674
F -0.048 1.026 -3.029
O -0.109 2.267 1.761
H -0.587 -2.480 1.298
C 0.666 1.344 1.716
F 0.924 -0.708 -2.204
C -1.346 0.347 -0.550
C 0.709 0.604 -2.009
H 1.231 1.041 2.618
F 1.902 1.207 -2.135
H 2.015 0.750 0.251
H -1.000 -0.885 1.899

Structure: O=C[C@H]1CCCC[C@@H]1C(F)(F)F

20
C7H11ClO
O 2.798 1.788 -0.150
C -0.052 0.192 1.296
H -1.295 0.185 -1.800
H 1.501 -0.665 -0.901
H -0.461 -2.211 -0.104
H -1.700 -1.108 1.735
C 0.742 0.091 -1.111
Cl 1.148 -0.998 1.930
C -1.331 -0.522 0.893
H -0.414 -1.220 -2.370
H 1.130 0.706 -1.922
H -2.075 0.254 0.682
H -0.155 1.761 -0.100
C -1.141 -1.392 -0.344
H -2.095 -1.839 -0.623
C 0.560 0.956 0.128
C -0.570 -0.579 -1.502
H 1.814 2.079 1.576
C 1.829 1.658 0.553
H -0.233 0.864 2.134

Structure: O=C[C@H]1CCCC[C@H]1Cl

20
C7H11ClO
H 0.543 1.475 1.778
C 0.726 -1.552 0.095
C -0.083 -1.091 -1.113
H 1.789 -0.677 1.772
H 0.097 -2.171 0.738
H 0.570 -0.534 -1.793
O 1.011 2.466 -0.580
H -1.940 -0.789 -0.066
C 1.243 -0.357 0.886
H 1.932 0.225 0.268
H 1.566 -2.169 -0.223
Cl -0.893 -0.187 2.571
C 0.129 0.590 1.304
H -1.645 1.520 0.532
C -1.249 -0.209 -0.679
H -0.459 -1.949 -1.670
C -0.768 0.994 0.140
C -0.082 1.989 -0.764
H -0.677 2.278 -1.652
H -1.811 0.147 -1.545

Structure: O=C[C@H]1CCCC[C@@H]1Cl

20
C7H11FO
H -1.023 2.387 0.154
H 1.194 1.875 -0.866
H 1.309 0.151 -2.574
C -0.756 1.353 -0.068
H 2.262 -0.318 -0.294
O 0.272 -1.533 -2.231
H 1.184 1.503 0.850
C -1.349 0.412 0.975
H 0.766 -2.241 0.268
C 0.762 1.212 -0.113
H -1.335 -1.702 1.459
H -2.435 0.510 1.002
C -0.972 -1.035 0.677
H -1.421 -1.357 -0.264
C 0.525 -1.218 0.553
F 1.105 -1.001 1.810
H -1.179 1.120 -1.050
C 1.176 -0.235 -0.406
C 0.892 -0.572 -1.847
H -0.977 0.689 1.963

Structure: O=C[C@H]1CCCC[C@@H]1F

22
C7H11NO3
C 1.370 -1.107 -0.610
H 0.452 -0.031 -2.231
H -1.665 -1.542 1.010
H 1.975 -1.723 -1.276
H 1.985 -0.890 0.268
H -1.745 0.096 -0.794
O 0.733 1.485 1.875
H 1.802 2.260 0.360
H 0.391 -2.788 0.334
C 0.109 1.082 -0.422
C 0.120 -1.863 -0.174
C 0.941 1.654 0.700
N -1.969 1.167 0.946
H -0.228 1.939 -1.009
O -2.603 0.628 1.833
H -0.221 -0.800 1.678
C -1.099 0.294 0.065
C 0.994 0.193 -1.310
H -0.454 -2.146 -1.062
H 1.885 0.753 -1.599
C -0.750 -1.015 0.751
O -2.020 2.356 0.667

Structure: O=C[C@H]1CCCC[C@H]1[N+](=O)[O-]

24
C7H13NO3
H 3.137 -0.684 0.054
H -1.258 -2.379 0.156
H 1.070 -1.673 -0.542
H -0.369 1.482 1.069
N 0.735 -1.137 1.403
H -3.091 -0.723 -0.325
H 2.142 1.071 0.938
H -1.816 0.979 -1.570
C 2.070 0.908 -0.142
C 0.373 -0.997 -0.054
H -2.212 -0.347 1.147
C -2.127 -0.393 0.063
O 3.082 0.029 -0.589
H -2.532 1.714 -0.146
O -0.113 -0.922 2.251
C -0.396 1.420 -0.022
H 0.615 0.386 -1.601
H 2.247 1.867 -0.627
C -1.065 -1.420 -0.324
C 0.666 0.439 -0.508
H -0.158 2.414 -0.405
H -1.115 -1.592 -1.403
C -1.786 0.991 -0.476
O 1.900 -1.433 1.653

Structure: O=[N+]([O-])[C@H]1CCCC[C@H]1CO